## Computed electron affinities of radicals (gas phase, 298.15 K, ±0.5 kcal/mol)

radical,anion,electron affinity (kcal/mol)
CC(C)(C)CC(O)C[S],CC(C)(C)CC(O)C[S-],57.8